Deprotonation enthalpies, computed (gas phase, 298.15 K, ±0.5 kcal/mol)

**C=CCC(=O)OCC#N**

ion formed: atom, deprotonation enthalpy (kcal/mol)
- C=C[CH-]C(=O)OCC#N: C, 343.7
- C=CCC(=O)O[CH-]C#N: C, 362.1

**O=CCCCc1ccccc1**

- O=C[CH-]CCc1ccccc1: C, 360.0

**CS(=O)(=O)c1ccc2cccc(N)c2c1**

- CS(=O)(=O)c1ccc2cccc([NH-])c2c1: N, 348.3
- [CH2-]S(=O)(=O)c1ccc2cccc(N)c2c1: C, 361.8